## Calculated conformers (isolated molecules, atoms numbered as in the SMILES, hydrogens last, machine-learned potential, ±0.1 kcal/mol)

### CSCN(C)/C=C/C1CC1

conformer: shape | relative energy (kcal/mol)
1: C1-S2-C3-N4 73°; S2-C3-N4-C5 63°; C3-N4-C6-C7 151°; C6-C7-C8-C9 33° | 0.00
2: C1-S2-C3-N4 -72°; S2-C3-N4-C5 -62°; C3-N4-C6-C7 -152°; C6-C7-C8-C9 98° | 0.23
3: C1-S2-C3-N4 -63°; S2-C3-N4-C5 -71°; C3-N4-C6-C7 145°; C6-C7-C8-C9 -143° | 0.86
4: C1-S2-C3-N4 175°; S2-C3-N4-C5 -68°; C3-N4-C6-C7 -151°; C6-C7-C8-C9 141° | 1.89
5: C1-S2-C3-N4 -63°; S2-C3-N4-C5 156°; C3-N4-C6-C7 -148°; C6-C7-C8-C9 95° | 2.07

### CSCN(C)/C=C\C1CC1

1: C1-S2-C3-N4 -72°; S2-C3-N4-C5 -65°; C3-N4-C6-C7 -149°; C6-C7-C8-C9 163° | 0.00
2: C1-S2-C3-N4 -72°; S2-C3-N4-C5 -69°; C3-N4-C6-C7 -151°; C6-C7-C8-C9 61° | 0.37
3: C1-S2-C3-N4 -68°; S2-C3-N4-C5 -58°; C3-N4-C6-C7 44°; C6-C7-C8-C9 119° | 0.75
4: C1-S2-C3-N4 178°; S2-C3-N4-C5 -68°; C3-N4-C6-C7 9°; C6-C7-C8-C9 96° | 1.70

### CSCN(C)/C=C/[C@@H]1CO1

1: C1-S2-C3-N4 -72°; S2-C3-N4-C5 -63°; C3-N4-C6-C7 -153°; C6-C7-C8-C9 65° | 0.00
2: C1-S2-C3-N4 72°; S2-C3-N4-C5 63°; C3-N4-C6-C7 154°; C6-C7-C8-C9 76° | 0.24
3: C1-S2-C3-N4 -88°; S2-C3-N4-C5 68°; C3-N4-C6-C7 150°; C6-C7-C8-C9 70° | 1.69
4: C1-S2-C3-N4 -175°; S2-C3-N4-C5 69°; C3-N4-C6-C7 153°; C6-C7-C8-C9 70° | 2.30

### CSCN(C)/C=C\[C@@H]1CO1

1: C1-S2-C3-N4 68°; S2-C3-N4-C5 67°; C3-N4-C6-C7 157°; C6-C7-C8-C9 169° | 0.00
2: C1-S2-C3-N4 69°; S2-C3-N4-C5 57°; C3-N4-C6-C7 -37°; C6-C7-C8-C9 164° | 0.68
3: C1-S2-C3-N4 -62°; S2-C3-N4-C5 -61°; C3-N4-C6-C7 -161°; C6-C7-C8-C9 154° | 0.77
4: C1-S2-C3-N4 -178°; S2-C3-N4-C5 -91°; C3-N4-C6-C7 -22°; C6-C7-C8-C9 167° | 1.99

### CSCN(C)/C=C/CCO

1: C1-S2-C3-N4 -72°; S2-C3-N4-C5 -62°; C3-N4-C6-C7 -151°; C6-C7-C8-C9 111°; C7-C8-C9-O10 175° | 0.00
2: C1-S2-C3-N4 -63°; S2-C3-N4-C5 157°; C3-N4-C6-C7 -147°; C6-C7-C8-C9 105°; C7-C8-C9-O10 -62° | 0.06
3: C1-S2-C3-N4 175°; S2-C3-N4-C5 -70°; C3-N4-C6-C7 -152°; C6-C7-C8-C9 106°; C7-C8-C9-O10 -62° | 0.11
4: C1-S2-C3-N4 163°; S2-C3-N4-C5 -72°; C3-N4-C6-C7 7°; C6-C7-C8-C9 111°; C7-C8-C9-O10 -62° | 0.47
5: C1-S2-C3-N4 -65°; S2-C3-N4-C5 140°; C3-N4-C6-C7 7°; C6-C7-C8-C9 -106°; C7-C8-C9-O10 61° | 0.64

### CSCN(C)/C=C\N

1: C1-S2-C3-N4 87°; S2-C3-N4-C5 63°; C3-N4-C6-C7 -80°; C6-C7-N8-H19 -24° | 0.00
2: C1-S2-C3-N4 -94°; S2-C3-N4-C5 63°; C3-N4-C6-C7 -145°; C6-C7-N8-H19 151° | 0.71
3: C1-S2-C3-N4 -61°; S2-C3-N4-C5 170°; C3-N4-C6-C7 155°; C6-C7-N8-H19 -23° | 1.00
4: C1-S2-C3-N4 -175°; S2-C3-N4-C5 -63°; C3-N4-C6-C7 81°; C6-C7-N8-H19 23° | 1.83
5: C1-S2-C3-N4 -174°; S2-C3-N4-C5 82°; C3-N4-C6-C7 71°; C6-C7-N8-H19 152° | 2.03